## Reaction energies (calculated, gas phase, 298.15 K, machine-learned potential, ±0.03 eV)

reaction	heat of reaction (eV)
CC(=O)OCC(C)OC(=O)CC(F)(F)F + O = CC(=O)O + CC(CO)OC(=O)CC(F)(F)F	0.175
CC(=O)OCC(C)OC(=O)CS + C = CC + CC(COC=O)OC(=O)CS	0.485